Computed enthalpies of isomers (gas phase, 298.15 K)

C7H9F2NO2 (±0.9 kJ/mol)

isomer: relative enthalpy (kJ/mol)
- CC(=O)N/C=C/[C@H](C=O)C(F)F: 11
- CC(=O)N/C=C\[C@H](C=O)C(F)F: 0

C3H6FN (±0.6 kJ/mol)

- C/C(F)=C\N: 13
- C/C(F)=C/N: 0

C5H6F3N3 (±2 kJ/mol)

- NCc1c[nH]c(C(F)(F)F)n1: 24
- NCc1nc(C(F)(F)F)c[nH]1: 0

C19H30O5 (±1.4 kJ/mol)

- CO[C@H]1CC[C@@H](C(=O)O[C@H]2CCCCCO2)[C@@H](C(=O)C2CCC2)C1: 7
- CO[C@H]1CC[C@H](C(=O)O[C@@H]2CCCCCO2)[C@H](C(=O)C2CCC2)C1: 0
- CO[C@H]1CC[C@@H](C(=O)O[C@@H]2CCCCCO2)[C@H](C(=O)C2CCC2)C1: 11
- CO[C@H]1CC[C@H](C(=O)O[C@H]2CCCCCO2)[C@H](C(=O)C2CCC2)C1: 14

C18H23FN2O3 (±4 kJ/mol)

- COc1c(C(=O)N[C@H]2CCCN2)ccc2c(C(C)(C)CF)occ12: 0
- CO[C@H]1CC[C@H]2NC[C@@H](F)[C@@H]2[C@@H](Oc2cccc3ocnc23)CC1: 36

C9H12O4 (±1 kJ/mol)

- COC(=O)C/C=C\C(=O)CC(C)=O: 3
- COC(=O)C/C=C/C(=O)CC(C)=O: 0